Calculated bond dissociation enthalpy by substituent (gas phase, 298.15 K, ±0.5 kcal/mol):

substituent: molecule, product, bond dissociation enthalpy (kcal/mol)
- 4-pyridyl: N=C=NCc1ccncc1, N=C=N[CH]c1ccncc1 + [H], 80.8
- methoxycarbonyl: COC(=O)CN=C=N, COC(=O)[CH]N=C=N + [H], 85.1
- dihydroxyboryl: N=C=NCB(O)O, N=C=N[CH]B(O)O + [H], 87.1
- carbamoyl: N=C=NCC(N)=O, N=C=N[CH]C(N)=O + [H], 87.4
- hydroxymethyl: N=C=NCCO, N=C=N[CH]CO + [H], 92.3
- methoxymethyl: COCCN=C=N, COC[CH]N=C=N + [H], 92.4
- trifluoromethoxy: N=C=NCOC(F)(F)F, N=C=N[CH]OC(F)(F)F + [H], 92.9
- fluoro: N=C=NCF, N=C=N[CH]F + [H], 93.5

- acetamido: CC(=O)NC#CCCN, [C]#CNC(C)=O + [CH2]CN, 114.4
- aminomethyl: NCC#CCCN, [C]#CCN + [CH2]CN, 125.0
- methyl: CC#CCCN, [C]#CC + [CH2]CN, 125.3
- 2-hydroxyethyl: NCCC#CCCO, [CH2]CN + [C]#CCCO, 125.5
- benzyl: NCCC#CCc1ccccc1, [CH2]CN + [C]#CCc1ccccc1, 125.7
- allyl: C=CCC#CCCN, [C]#CCC=C + [CH2]CN, 125.9
- propargyl: C#CCC#CCCN, [C]#CCC#C + [CH2]CN, 126.4
- 2-oxopropyl: CC(=O)CC#CCCN, [C]#CCC(C)=O + [CH2]CN, 126.5

- fluoro: O=C(NCCl)c1cccc(F)c1, O=C([N]CCl)c1cccc(F)c1 + [H], 108.3
- ethyl: CCc1cccc(C(=O)NCCl)c1, CCc1cccc(C(=O)[N]CCl)c1 + [H], 108.5
- cyclopropyl: O=C(NCCl)c1cccc(C2CC2)c1, O=C([N]CCl)c1cccc(C2CC2)c1 + [H], 108.5
- dimethylamino: CN(C)c1cccc(C(=O)NCCl)c1, CN(C)c1cccc(C(=O)[N]CCl)c1 + [H], 108.6
- methoxy: COc1cccc(C(=O)NCCl)c1, COc1cccc(C(=O)[N]CCl)c1 + [H], 108.6
- mercapto: O=C(NCCl)c1cccc(S)c1, O=C([N]CCl)c1cccc(S)c1 + [H], 108.6
- formyl: O=Cc1cccc(C(=O)NCCl)c1, O=Cc1cccc(C(=O)[N]CCl)c1 + [H], 109.0
- carboxy: O=C(O)c1cccc(C(=O)NCCl)c1, O=C(O)c1cccc(C(=O)[N]CCl)c1 + [H], 109.1